Bonds broken and formed, calculated (gas phase, 298.15 K, bond dissociation enthalpies in kcal/mol, ±0.6 kcal/mol):

CSc1ccc(C(C)=O)cc1C(C)=O + CCl (chloromethane) -> CSC (dimethyl sulfide) + CC(=O)c1ccc(Cl)c(C(C)=O)c1
Broken: S-C in CSc1ccc(C(C)=O)cc1C(C)=O 80.9, C-Cl in CCl (chloromethane) 83.6
Formed: S-C in CSC (dimethyl sulfide) 72.8, C-Cl in CC(=O)c1ccc(Cl)c(C(C)=O)c1 91.9
ΔH = 164.5 - 164.7 = -0.2 kcal/mol